Acidities of O=CCC(O)CBr, computed (isolated molecules, 298.15 K, ±0.4 kcal/mol)

| ion formed | atom | deprotonation enthalpy (kcal/mol) |
| --- | --- | --- |
| O=C[CH-]C(O)CBr | C | 347.4 |
| O=CCC([O-])CBr | O | 355.2 |